Reaction thermochemistry, calculated (gas phase, 298.15 K, ±3 kJ/mol)

reaction,type,ΔH (kJ/mol),ΔG (kJ/mol),log10 K
COC(C)CCC(C)(C)Cl + Cl → COC(C)CCC(C)C + ClCl,reverse of the chlorination of a saturated carbon,143.9,139.1,-24.4
COC(C)C(Cl)CC(C)C + Cl → COC(C)CCC(C)C + ClCl,reverse of the chlorination of a saturated carbon,129.3,125.4,-22.0